## Geometry and vibrations, calculated (isolated molecules, Å, at the energy minimum)

### C#C[C@@H](/C=C/Br)OC=C, C7H7BrO

Harmonic vibrations (cm^-1): 63, 81, 114, 135, 151, 208, 230, 268, 320, 395, 525, 600, 654, 658, 680, 708, 781, 792, 842, 910, 958, 970, 987, 1035, 1118, 1223, 1226, 1309, 1334, 1362, 1372, 1448, 1676, 1682, 2177, 3008, 3181, 3195, 3213, 3228, 3275, 3460
Zero-point energy: 308 kJ/mol
Entropy at 298.15 K (vibrations below 60 cm^-1 counted as 60): 423.1 J/(mol K)
Rotational constants (GHz): 2.979, 0.408, 0.368

16
C7H7BrO
O 0.444 0.043 1.264
H 1.734 3.130 1.008
C 1.154 2.283 0.680
C 1.120 1.207 1.464
C -0.394 -0.018 0.113
H 1.588 -0.359 -3.032
H -0.971 0.912 0.061
H -0.937 -2.286 -1.402
Br -2.709 -3.570 -0.155
C 1.020 -0.265 -2.140
H 0.655 2.349 -0.273
H 1.661 1.157 2.397
C 0.386 -0.153 -1.122
H -1.915 -1.096 1.268
C -1.491 -2.177 -0.483
C -1.343 -1.158 0.353

### C#C[C@@H](/C=C\Br)OC=C, C7H7BrO

Harmonic vibrations (cm^-1): 18, 66, 118, 131, 165, 208, 252, 300, 430, 496, 526, 563, 626, 651, 676, 695, 709, 729, 843, 945, 952, 974, 988, 1034, 1107, 1219, 1233, 1306, 1349, 1357, 1371, 1449, 1679, 1684, 2174, 3055, 3180, 3180, 3214, 3233, 3274, 3463
Zero-point energy: 309 kJ/mol
Entropy at 298.15 K (vibrations below 60 cm^-1 counted as 60): 420.2 J/(mol K)
Rotational constants (GHz): 1.835, 0.562, 0.522

16
C7H7BrO
H 0.784 0.062 2.160
H -1.148 -0.026 -2.200
C -0.842 -2.359 0.687
C 0.180 0.939 2.328
C -0.467 -1.300 0.253
H -1.246 2.331 1.617
C -0.628 1.469 1.411
O -0.817 1.065 0.126
Br 2.685 -0.159 -2.190
C 0.866 -0.099 -2.675
C -0.139 -0.048 -1.809
H -1.172 -3.288 1.082
C -0.015 -0.024 -0.317
H 1.025 0.152 -0.032
H 0.216 1.404 3.300
H 0.718 -0.119 -3.742

### C#C[C@@H](/C=C\C#N)OC=C, C8H7NO

Harmonic vibrations (cm^-1): 30, 69, 113, 128, 155, 188, 245, 277, 357, 369, 474, 539, 586, 628, 658, 680, 681, 708, 766, 848, 908, 959, 981, 986, 1001, 1040, 1128, 1224, 1239, 1330, 1349, 1360, 1422, 1449, 1682, 1686, 2175, 2277, 3041, 3181, 3198, 3215, 3218, 3275, 3460
Zero-point energy: 331 kJ/mol
Entropy at 298.15 K (vibrations below 60 cm^-1 counted as 60): 420.5 J/(mol K)
Rotational constants (GHz): 1.840, 0.872, 0.780

17
C8H7NO
H -1.383 0.580 1.812
C 0.290 -1.214 -2.330
H -0.753 -0.439 -0.038
H -0.065 3.724 -0.380
N -2.213 -1.862 -2.180
C 0.020 2.668 -0.310
H 0.819 -1.547 -3.211
C 0.110 1.471 -0.214
O 1.064 -0.398 0.938
C -1.093 -1.570 -2.245
C 0.908 -0.504 -1.383
H 1.955 -0.257 -1.491
C 0.520 -0.303 2.184
C -0.679 0.170 2.518
H 1.217 -0.683 2.915
C 0.239 0.010 -0.143
H -0.956 0.155 3.559

### C#C[C@@H](/C=C\C(C)=O)OC=C, C9H10O2

Harmonic vibrations (cm^-1): 26, 58, 78, 119, 127, 137, 163, 217, 256, 292, 313, 378, 474, 493, 543, 617, 637, 648, 672, 695, 710, 755, 843, 848, 952, 968, 986, 993, 1008, 1038, 1046, 1115, 1214, 1229, 1247, 1317, 1343, 1358, 1393, 1441, 1450, 1475, 1484, 1678, 1682, 1752, 2174, 3042, 3084, 3112, 3167, 3169, 3180, 3187, 3212, 3274, 3463
Zero-point energy: 433 kJ/mol
Entropy at 298.15 K (vibrations below 60 cm^-1 counted as 60): 456.0 J/(mol K)
Rotational constants (GHz): 1.899, 0.622, 0.593

21
C9H10O2
C -0.768 -0.576 -1.581
C -0.718 -0.518 -0.115
H -0.867 -0.630 -3.844
O -1.735 -1.322 0.476
H -2.327 -3.171 0.971
C -1.527 -2.665 0.450
H -0.428 2.796 0.954
C -0.086 1.835 0.592
C 1.378 1.670 0.414
C -0.514 -3.326 -0.108
H 0.280 -2.850 -0.660
H -2.043 1.088 0.526
C -0.993 0.880 0.362
C -0.824 -0.600 -2.784
H 1.981 3.719 0.484
H 3.284 2.546 0.801
H 2.046 2.898 2.035
O 1.861 0.703 -0.143
H -0.500 -4.400 -0.019
C 2.237 2.776 0.969
H 0.264 -0.851 0.222

### C#C[C@@H](/C=C/[C@@H]1CO1)OC=C, C9H10O2

Harmonic vibrations (cm^-1): 43, 72, 87, 122, 126, 154, 189, 239, 255, 337, 344, 461, 532, 566, 615, 650, 676, 706, 727, 801, 823, 839, 896, 908, 964, 977, 988, 999, 1033, 1071, 1100, 1132, 1165, 1176, 1227, 1273, 1296, 1325, 1336, 1363, 1375, 1431, 1448, 1525, 1680, 1730, 2176, 3005, 3112, 3133, 3173, 3180, 3188, 3211, 3211, 3274, 3461
Zero-point energy: 436 kJ/mol
Entropy at 298.15 K (vibrations below 60 cm^-1 counted as 60): 444.5 J/(mol K)
Rotational constants (GHz): 2.408, 0.522, 0.454

21
C9H10O2
O -3.063 -0.410 -1.753
C -3.797 -0.179 -0.550
H -1.183 1.609 0.299
C 1.370 1.882 1.670
C 0.815 -0.285 0.210
H -0.752 -1.078 -1.099
H 1.604 2.742 2.247
C -0.526 -0.233 -0.462
C 2.999 -0.931 -0.454
H 2.883 -0.963 1.673
H 0.848 -1.163 0.865
C 1.120 0.905 1.011
H 4.454 -1.539 0.887
C 3.452 -1.159 0.779
O 1.774 -0.477 -0.829
C -2.735 0.738 -0.978
H 3.607 -1.104 -1.329
C -1.412 0.748 -0.318
H -3.042 1.676 -1.429
H -4.834 0.096 -0.693
H -3.583 -0.874 0.252

### C#C[C@@H](/C=C\[C@@H]1CO1)OC=C, C9H10O2

Harmonic vibrations (cm^-1): 40, 62, 79, 124, 134, 160, 210, 248, 278, 338, 371, 458, 535, 577, 634, 642, 672, 710, 728, 746, 786, 841, 885, 942, 958, 968, 988, 992, 1036, 1056, 1097, 1118, 1167, 1180, 1230, 1252, 1284, 1322, 1347, 1359, 1414, 1448, 1453, 1524, 1681, 1721, 2170, 3100, 3113, 3130, 3160, 3179, 3187, 3210, 3215, 3273, 3462
Zero-point energy: 437 kJ/mol
Entropy at 298.15 K (vibrations below 60 cm^-1 counted as 60): 441.7 J/(mol K)
Rotational constants (GHz): 1.812, 0.721, 0.671

21
C9H10O2
C 2.021 -0.278 -1.538
H -1.197 0.453 3.760
C -2.350 0.504 -0.886
C -1.635 -1.168 2.474
H 3.055 -0.587 -1.653
H -2.148 -1.707 3.255
H 1.427 -1.358 -3.373
C 0.903 1.302 0.090
C 1.825 1.003 -0.825
C -0.157 0.387 0.642
H 0.201 -0.640 0.683
H -3.222 0.555 -1.489
C 1.071 -0.743 -2.557
O 1.129 -1.359 -1.271
H 0.864 2.307 0.491
H -1.590 -1.612 1.493
H 2.521 1.782 -1.114
C -1.371 0.440 -0.187
C -1.111 0.020 2.775
H 0.177 -0.159 -2.733
O -0.413 0.857 1.963